**Computed conformers (gas phase, atoms numbered as in the SMILES, hydrogens last, machine-learned potential, ±0.1 kcal/mol)**

**Cl[C@@H]1C=CCC[C@@H]1Cl**

conformer: shape | energy above the lowest (kcal/mol)
- 1: differs in other angles | 0.00
- 2: differs in other angles | 0.94

**O=C(CC(F)(F)F)[C@@H](c1nnn[nH]1)c1nnns1**

- 1: O1-C2-C3-C4 -92°; C2-C3-C4-F5 -58°; O1-C2-C8-C9 -107°; C2-C8-C9-N10 -74°; C2-C8-C14-N15 -102°; hydrogen bond N13-H···N15 2.13 Å | 0.00
- 2: O1-C2-C3-C4 100°; C2-C3-C4-F5 59°; O1-C2-C8-C9 169°; C2-C8-C9-N10 -54°; C2-C8-C14-N15 -133°; hydrogen bond N13-H···N15 2.10 Å | 0.34
- 3: O1-C2-C3-C4 138°; C2-C3-C4-F5 -49°; O1-C2-C8-C9 -12°; C2-C8-C9-N10 -170°; C2-C8-C14-N15 0°; hydrogen bond N13-H···O1 2.13 Å | 0.46
- 4: O1-C2-C3-C4 89°; C2-C3-C4-F5 60°; O1-C2-C8-C9 -17°; C2-C8-C9-N10 -173°; C2-C8-C14-N15 10°; hydrogen bond N13-H···O1 2.14 Å | 0.55

**NC(=O)CNCS**

- 1: H8-N1-C2-O3 -5°; N1-C2-C4-N5 21°; C2-C4-N5-C6 79°; C4-N5-C6-S7 66°; N5-C6-S7-H15 -81° | 0.00
- 2: H8-N1-C2-O3 -5°; N1-C2-C4-N5 16°; C2-C4-N5-C6 -163°; C4-N5-C6-S7 -65°; N5-C6-S7-H15 74° | 0.41
- 3: H8-N1-C2-O3 -176°; N1-C2-C4-N5 18°; C2-C4-N5-C6 -168°; C4-N5-C6-S7 -172°; N5-C6-S7-H15 -63° | 1.83
- 4: H8-N1-C2-O3 173°; N1-C2-C4-N5 160°; C2-C4-N5-C6 -67°; C4-N5-C6-S7 -72°; N5-C6-S7-H15 -59° | 2.02
- 5: H8-N1-C2-O3 -6°; N1-C2-C4-N5 19°; C2-C4-N5-C6 -168°; C4-N5-C6-S7 74°; N5-C6-S7-H15 64° | 2.08

**CO[SiH2]C(F)(F)F**

- 1: C1-O2-Si3-C4 68°; O2-Si3-C4-F5 180° | 0.00
- 2: C1-O2-Si3-C4 -180°; O2-Si3-C4-F5 60° | 1.40